# Bond strengths, computed (isolated molecules, 298.15 K, some bonds left out, from a machine-learned potential, ±2 kJ/mol)

## C=COC(C=C)CCO

bond	radicals formed	bond dissociation enthalpy (kJ/mol)
C-O	[CH]=C + C=CC([O])CCO	420.6
C-O	C=C[O] + C=C[CH]CCO	222.2
C-C	C=CO[CH]CCO + [CH]=C	409.3
C-C	C=C[CH]OC=C + [CH2]CO	312.9
C-C	[CH2]C(C=C)OC=C + [CH2]O	371.7
C-O	[CH2]CC(C=C)OC=C + [OH]	398.0
C-H	[CH]=COC(C=C)CCO + [H]	476.4
C-H	C=[C]OC(C=C)CCO + [H]	455.6
C-H	C=CO[C](C=C)CCO + [H]	347.8
C-H	C=[C]C(CCO)OC=C + [H]	456.2
C-H	[CH]=CC(CCO)OC=C + [H]	464.7
C-H	C=COC([CH]CO)C=C + [H]	423.6
C-H	C=COC(C=C)C[CH]O + [H]	393.4
O-H	C=COC(C=C)CC[O] + [H]	440.0

## COC(=O)CNCCN

bond	radicals formed	bond dissociation enthalpy (kJ/mol)
C-O	C[O] + NCCNC[C]=O	412.6
C-C	CO[C]=O + [CH2]NCCN	356.6
C-N	[CH2]C(=O)OC + [NH]CCN	328.5
C-N	COC(=O)C[NH] + [CH2]CN	351.6
C-C	[CH2]NCC(=O)OC + [CH2]N	317.4
C-N	[CH2]CNCC(=O)OC + [NH2]	361.4
C-H	[CH2]OC(=O)CNCCN + [H]	416.7
C-H	COC(=O)[CH]NCCN + [H]	337.1
N-H	COC(=O)C[N]CCN + [H]	406.1
C-H	COC(=O)CN[CH]CN + [H]	389.9
C-H	COC(=O)CNC[CH]N + [H]	382.4
N-H	COC(=O)CNCC[NH] + [H]	418.5